Tautomeric equilibria, computed (isolated molecules, 298.15 K, ±1.5 kJ/mol)

tautomer A	tautomer B	ΔH (A to B) (kJ/mol)	ΔG (A to B) (kJ/mol)
CC(O)=C1NC1C=O	CC(=O)C1NC1C=O	-97.8	-97.8
CC(=O)C1NC1=CO	CC(=O)C1NC1C=O	-86.5	-85.2
C=C(O)C1NC1C=O	CC(=O)C1NC1C=O	-39.9	-44.6
C=C(O)C1NC1=CO	CC(=O)C1NC1C=O	-131.8	-134.0
C=C(O)ON=CC(=O)O	CC(=O)ON=CC(=O)O	-94.5	-97.6
CC(C)CC=C(O)OO	CC(C)CCC(=O)OO	-110.6	-106.6